Enthalpies of homolysis (calculated, gas phase, 298.15 K, from a machine-learned potential, ±3 kJ/mol)

**CC(C)(C)c1cnc(CSC2COC(C(=O)O)C2)c(C#N)n1**

bond: radicals formed, enthalpy of homolysis (kJ/mol)
- C-S: [CH2]c1ncc(C(C)(C)C)nc1C#N + O=C(O)C1CC([S])CO1, 278.7
- C-S: CC(C)(C)c1cnc(C[S])c(C#N)n1 + O=C(O)C1C[CH]CO1, 321.0
- C-C: [CH3] + C[C](C)c1cnc(CSC2COC(C(=O)O)C2)c(C#N)n1, 327.4
- C-H: CC(C)(C)c1cnc(CSC2CO[C](C(=O)O)C2)c(C#N)n1 + [H], 367.9
- C-H: CC(C)(C)c1cnc([CH]SC2COC(C(=O)O)C2)c(C#N)n1 + [H], 374.7
- C-C: CC(C)(C)c1cnc(CSC2C[CH]OC2)c(C#N)n1 + O=[C]O, 376.2
- C-H: CC(C)(C)c1cnc(CS[C]2COC(C(=O)O)C2)c(C#N)n1 + [H], 392.1
- C-H: CC(C)(C)c1cnc(CSC2[CH]OC(C(=O)O)C2)c(C#N)n1 + [H], 403.2
- C-C: CC(C)(C)c1cn[c]c(C#N)n1 + [CH2]SC1COC(C(=O)O)C1, 411.6
- C-C: C[C](C)C + N#Cc1n[c]cnc1CSC1COC(C(=O)O)C1, 421.2
- C-H: CC(C)(C)c1cnc(CSC2[CH]C(C(=O)O)OC2)c(C#N)n1 + [H], 421.7
- C-H: [CH2]C(C)(C)c1cnc(CSC2COC(C(=O)O)C2)c(C#N)n1 + [H], 428.5
- C-H: CC(C)(C)c1[c]nc(CSC2COC(C(=O)O)C2)c(C#N)n1 + [H], 452.0
- C-O: CC(C)(C)c1cnc(CSC2COC([C]=O)C2)c(C#N)n1 + [OH], 466.2
- O-H: CC(C)(C)c1cnc(CSC2COC(C([O])=O)C2)c(C#N)n1 + [H], 468.2
- C-C: CC(C)(C)c1cnc(CSC2COC(C(=O)O)C2)[c]n1 + [C]#N, 522.5

**CC(C)(C)c1cnc(Cc2cccnc2)[nH]1**

- C-C: [CH3] + C[C](C)c1cnc(Cc2cccnc2)[nH]1, 314.1
- C-H: CC(C)(C)c1cnc([CH]c2cccnc2)[nH]1 + [H], 338.8
- N-H: CC(C)(C)C1=CN=C(Cc2cccnc2)[N]1 + [H], 381.9
- C-C: [CH2]c1ncc(C(C)(C)C)[nH]1 + [c]1cccnc1, 383.4
- C-C: CC(C)(C)c1cn[c][nH]1 + [CH2]c1cccnc1, 408.6
- C-H: [CH2]C(C)(C)c1cnc(Cc2cccnc2)[nH]1 + [H], 427.3
- C-H: CC(C)(C)c1cnc(Cc2[c]nccc2)[nH]1 + [H], 445.7
- C-H: CC(C)(C)c1cnc(Cc2cc[c]nc2)[nH]1 + [H], 449.6
- C-C: C[C](C)C + [c]1cnc(Cc2cccnc2)[nH]1, 453.9
- C-H: CC(C)(C)c1cnc(Cc2[c]ccnc2)[nH]1 + [H], 471.0
- C-H: CC(C)(C)c1cnc(Cc2c[c]cnc2)[nH]1 + [H], 473.0
- C-H: CC(C)(C)c1[c]nc(Cc2cccnc2)[nH]1 + [H], 490.5

**CC(C)(C)c1cncnc1C(=O)O**

- C-C: [CH3] + C[C](C)c1cncnc1C(=O)O, 313.0
- C-C: CC(C)(C)c1[c]ncnc1 + O=[C]O, 388.6
- C-C: C[C](C)C + O=C(O)c1[c]cncn1, 408.7
- C-H: [CH2]C(C)(C)c1cncnc1C(=O)O + [H], 424.4
- C-H: CC(C)(C)c1[c]ncnc1C(=O)O + [H], 440.7
- C-O: CC(C)(C)c1cncnc1[C]=O + [OH], 453.1
- C-H: CC(C)(C)c1cn[c]nc1C(=O)O + [H], 461.1
- O-H: CC(C)(C)c1cncnc1C([O])=O + [H], 469.2

**CC(C)(C)c1cnnc(CC(=O)C2CC2)c1**

- C-C: [CH2]c1cc(C(C)(C)C)cnn1 + O=[C]C1CC1, 314.4
- C-C: [CH3] + C[C](C)c1cnnc(CC(=O)C2CC2)c1, 317.5
- C-H: CC(C)(C)c1cnnc([CH]C(=O)C2CC2)c1 + [H], 359.4
- C-C: CC(C)(C)c1c[c]nnc1 + [CH2]C(=O)C1CC1, 400.3
- C-C: CC(C)(C)c1cnnc(C[C]=O)c1 + [CH]1CC1, 405.3
- C-C: C[C](C)C + O=C(Cc1c[c]cnn1)C1CC1, 415.3
- C-H: [CH2]C(C)(C)c1cnnc(CC(=O)C2CC2)c1 + [H], 430.5
- C-H: CC(C)(C)c1cnnc(CC(=O)[C]2CC2)c1 + [H], 440.7
- C-H: CC(C)(C)c1[c]nnc(CC(=O)C2CC2)c1 + [H], 447.6
- C-H: CC(C)(C)c1cnnc(CC(=O)C2[CH]C2)c1 + [H], 458.3
- C-H: CC(C)(C)c1[c]c(CC(=O)C2CC2)nnc1 + [H], 463.9

**CC(C)(C)c1cnnc(CCCc2ccccc2[Si](C)(C)C)c1**

- C-C: [CH3] + C[C](C)c1cnnc(CCCc2ccccc2[Si](C)(C)C)c1, 315.7
- C-C: [CH2]Cc1cc(C(C)(C)C)cnn1 + [CH2]c1ccccc1[Si](C)(C)C, 332.5
- C-C: [CH2]c1cc(C(C)(C)C)cnn1 + [CH2]Cc1ccccc1[Si](C)(C)C, 345.1
- C-H: CC(C)(C)c1cnnc(CC[CH]c2ccccc2[Si](C)(C)C)c1 + [H], 364.5
- C-H: CC(C)(C)c1cnnc([CH]CCc2ccccc2[Si](C)(C)C)c1 + [H], 377.3
- C-Si: C[Si](C)c1ccccc1CCCc1cc(C(C)(C)C)cnn1 + [CH3], 378.6
- C-H: CC(C)(C)c1cnnc(C[CH]Cc2ccccc2[Si](C)(C)C)c1 + [H], 410.1
- C-C: C[C](C)C + C[Si](C)(C)c1ccccc1CCCc1c[c]cnn1, 416.5
- C-H: [CH2][Si](C)(C)c1ccccc1CCCc1cc(C(C)(C)C)cnn1 + [H], 421.8
- C-Si: CC(C)(C)c1cnnc(CCCc2[c]cccc2)c1 + C[Si](C)C, 422.0
- C-C: [CH2]CCc1cc(C(C)(C)C)cnn1 + C[Si](C)(C)c1[c]cccc1, 425.3
- C-H: [CH2]C(C)(C)c1cnnc(CCCc2ccccc2[Si](C)(C)C)c1 + [H], 428.9
- C-C: CC(C)(C)c1c[c]nnc1 + [CH2]CCc1ccccc1[Si](C)(C)C, 429.8
- C-H: CC(C)(C)c1[c]nnc(CCCc2ccccc2[Si](C)(C)C)c1 + [H], 449.5
- C-H: CC(C)(C)c1cnnc(CCCc2ccc[c]c2[Si](C)(C)C)c1 + [H], 459.6
- C-H: CC(C)(C)c1[c]c(CCCc2ccccc2[Si](C)(C)C)nnc1 + [H], 462.9
- C-H: CC(C)(C)c1cnnc(CCCc2[c]cccc2[Si](C)(C)C)c1 + [H], 463.5
- C-H: CC(C)(C)c1cnnc(CCCc2c[c]ccc2[Si](C)(C)C)c1 + [H], 469.2
- C-H: CC(C)(C)c1cnnc(CCCc2cc[c]cc2[Si](C)(C)C)c1 + [H], 470.1

**CC(C)(C)c1cnnnc1**

- C-C: [CH3] + C[C](C)c1cnnnc1, 315.2
- C-C: C[C](C)C + [c]1cnnnc1, 414.5
- C-H: [CH2]C(C)(C)c1cnnnc1 + [H], 430.0
- C-H: CC(C)(C)c1[c]nnnc1 + [H], 444.5